## Reaction energies (calculated, isolated molecules, 298.15 K, from a machine-learned potential, ±2 kJ/mol)

reaction: reaction enthalpy (kJ/mol) | Gibbs energy of reaction (kJ/mol)
- C=Cc1ccc[nH]1 + chlorine, ClCl -> C=Cc1[nH]ccc1Cl + hydrogen chloride, Cl: -116.5 | -115.0
- C=Cc1ccc[nH]1 + hydrogen chloride, Cl -> CC(Cl)c1ccc[nH]1: -56.7 | -11.9
- C=Cc1ccc[nH]1 + bromine, BrBr -> BrCC(Br)c1ccc[nH]1: -105.6 | -59.4
- C=Cc1ccc[nH]1 + methane, C -> ethylene, C=C + Cc1ccc[nH]1: 35.1 | 30.2
- C=Cc1ccc[nH]1 + water, O -> CC(O)c1ccc[nH]1: -37.8 | 9.0
- C=Cc1ccc[nH]1 + hydrogen, [H][H] -> CCc1ccc[nH]1: -110.2 | -75.4
- C=Cc1ccc[nH]1 + hydrogen chloride, Cl -> ClCCc1ccc[nH]1: -50.2 | -5.5
- C=Cc1ccc[nH]1 + chlorine, ClCl -> C=Cc1ccc(Cl)[nH]1 + hydrogen chloride, Cl: -113.9 | -112.4